**Proton affinities of CC1CC(C=NO)C1 (computed, isolated molecules, 298.15 K, ±0.5 kcal/mol)**

ion formed: atom | proton affinity (kcal/mol)
- CC1CC(C=[NH+]O)C1: N | 207.3
- CC1CC(C=N[OH2+])C1: O | 184.6